**Acidities (calculated, gas phase, 298.15 K, from a machine-learned potential, ±2 kJ/mol)**

O=CC1C=CCC=C1:

ion formed	atom	deprotonation enthalpy (kJ/mol)
O=C[C-]1C=CCC=C1	C	1430

C=CCC(=O)NCC(C)(C)C:

ion formed	atom	deprotonation enthalpy (kJ/mol)
C=CCC(=O)[N-]CC(C)(C)C	N	1490
C=C[CH-]C(=O)NCC(C)(C)C	C	1506